**Torsional energies (computed, gas phase, the rest relaxed at each angle, atoms numbered as in the SMILES, hydrogens last, ±0.4 kJ/mol)**

C=Cc1cc(=O)cco1:

C1-C2-C3-C4 angle (degrees)  relative energy (kJ/mol)
-165                         1
-150                         6
-135                         12
-120                         20
-105                         25
-90                          24
-75                          20
-60                          15
-45                          10
-30                          8
-15                          8
0                            8
15                           8
30                           8
45                           10
60                           15
75                           20
90                           24
105                          25
120                          20
135                          12
150                          6
165                          1
180                          0

CS(=O)(=O)/C=C/C=C=O:

C5-C6-C7-C8 angle (degrees)  relative energy (kJ/mol)
-165                         2
-150                         7
-135                         15
-120                         25
-105                         32
-90                          32
-75                          27
-60                          20
-45                          14
-30                          9
-15                          7
0                            6
15                           7
30                           9
45                           14
60                           20
75                           27
90                           32
105                          32
120                          25
135                          15
150                          7
165                          2
180                          0

CC#C[C@@H]1COC(=O)[C@@H]1CCl:

C7-C9-C10-Cl11 angle (degrees)  relative energy (kJ/mol)
-165                            5
-150                            14
-135                            26
-120                            34
-105                            35
-90                             31
-75                             26
-60                             22
-45                             21
-30                             25
-15                             33
0                               39
15                              40
30                              34
45                              26
60                              18
75                              13
90                              13
105                             15
120                             15
135                             11
150                             5
165                             1
180                             0

CC(=O)N1C=CCC1:

C1-C2-N4-C5 angle (degrees)  relative energy (kJ/mol)
-165                         4
-150                         10
-135                         20
-120                         34
-105                         50
-90                          49
-75                          33
-60                          21
-45                          10
-30                          4
-15                          1
0                            0
15                           1
30                           4
45                           10
60                           21
75                           33
90                           49
105                          50
120                          34
135                          20
150                          10
165                          4
180                          3